# Tautomers, computed (isolated molecules, 298.15 K, from a machine-learned potential, ±0.03 eV)

tautomer A                  tautomer B                    ΔH (A to B) (eV)  ΔG (A to B) (eV)  B at equilibrium (%)
CC(=O)C1CC(C(C)(C)C)CCC1=O  C=C(O)C1CC(C(C)(C)C)CC=C1O    0.895             0.957             <1
CC(=O)C1CC(C(C)(C)C)CCC1=O  C=C(O)C1=C(O)CCC(C(C)(C)C)C1  0.622             0.669             <1
CC(=O)C1CC(C(C)(C)C)CCC1=O  CC(=O)C1=C(O)CCC(C(C)(C)C)C1  -0.172            -0.124            >99
CC(=O)C1CC(C(C)(C)C)CCC1=O  C=C(O)C1CC(C(C)(C)C)CCC1=O    0.467             0.505             <1